# Vibrations (calculated, isolated molecules, harmonic)

## N[C@H]1CC[C@](/C=N\O)(C(=O)n2cccc2)CO1, C11H15N3O3

Harmonic vibrations (cm^-1): 42, 66, 84, 94, 120, 145, 169, 205, 214, 240, 252, 279, 309, 340, 367, 374, 407, 429, 487, 502, 551, 576, 606, 613, 620, 687, 701, 730, 758, 780, 819, 847, 871, 874, 876, 878, 904, 904, 934, 962, 991, 1002, 1023, 1056, 1072, 1088, 1096, 1109, 1121, 1158, 1190, 1197, 1246, 1265, 1286, 1292, 1324, 1342, 1347, 1351, 1364, 1373, 1376, 1385, 1411, 1447, 1455, 1488, 1497, 1509, 1514, 1588, 1672, 1699, 1766, 2995, 3002, 3037, 3068, 3107, 3112, 3128, 3180, 3251, 3264, 3297, 3304, 3516, 3604, 3839
Zero-point energy: 690 kJ/mol
Entropy at 298.15 K (vibrations below 60 cm^-1 counted as 60): 513.3 J/(mol K)
Rotational constants (GHz): 0.937, 0.313, 0.296

## N[C@H]1CC[C@@](/C=N/O)(C(=O)n2cccc2)CO1, C11H15N3O3

Harmonic vibrations (cm^-1): 37, 63, 80, 94, 130, 130, 145, 173, 206, 222, 294, 311, 331, 343, 353, 360, 393, 409, 456, 497, 509, 529, 578, 610, 615, 623, 715, 734, 758, 789, 812, 848, 864, 877, 882, 887, 905, 936, 959, 974, 1001, 1016, 1026, 1065, 1070, 1097, 1109, 1115, 1137, 1163, 1185, 1208, 1236, 1277, 1287, 1292, 1304, 1326, 1350, 1358, 1363, 1378, 1389, 1413, 1439, 1448, 1455, 1480, 1492, 1503, 1515, 1591, 1672, 1694, 1760, 2993, 3013, 3036, 3066, 3104, 3108, 3120, 3150, 3251, 3264, 3297, 3307, 3512, 3599, 3837
Zero-point energy: 690 kJ/mol
Entropy at 298.15 K (vibrations below 60 cm^-1 counted as 60): 518.8 J/(mol K)
Rotational constants (GHz): 0.589, 0.400, 0.294

## N[C@H]1CC[C@H](/C=N/O)[C@@H](OC2CCCCCCC2)[C@H]1Cl, C15H27ClN2O2

Harmonic vibrations (cm^-1): 20, 26, 46, 55, 82, 103, 122, 132, 145, 176, 196, 208, 219, 226, 267, 278, 280, 294, 295, 330, 336, 368, 380, 391, 395, 432, 446, 468, 494, 530, 539, 559, 595, 622, 692, 715, 758, 783, 800, 830, 835, 850, 876, 891, 896, 915, 958, 962, 966, 969, 1005, 1011, 1018, 1033, 1039, 1053, 1080, 1081, 1105, 1115, 1128, 1134, 1139, 1144, 1148, 1164, 1191, 1202, 1214, 1218, 1248, 1248, 1260, 1272, 1281, 1288, 1289, 1315, 1318, 1322, 1330, 1346, 1347, 1348, 1373, 1376, 1387, 1391, 1393, 1396, 1402, 1404, 1406, 1417, 1422, 1427, 1438, 1485, 1488, 1491, 1494, 1496, 1499, 1500, 1516, 1529, 1654, 1700, 2964, 2973, 3006, 3017, 3019, 3031, 3032, 3035, 3037, 3040, 3041, 3044, 3051, 3056, 3056, 3072, 3077, 3079, 3084, 3089, 3094, 3100, 3105, 3141, 3493, 3580, 3845
Zero-point energy: 1097 kJ/mol
Entropy at 298.15 K (vibrations below 60 cm^-1 counted as 60): 613.2 J/(mol K)
Rotational constants (GHz): 0.391, 0.193, 0.147

## N[C@H]1CC[C@H](/C=N/O)[C@@H](OC2CCCCCCC2)[C@@H]1Cl, C15H27ClN2O2

Harmonic vibrations (cm^-1): 35, 38, 41, 64, 68, 93, 124, 133, 164, 172, 187, 200, 222, 245, 256, 274, 282, 295, 304, 319, 332, 359, 366, 402, 414, 431, 441, 464, 485, 490, 514, 550, 570, 605, 640, 729, 752, 779, 807, 828, 851, 879, 884, 891, 909, 920, 942, 955, 965, 981, 995, 1008, 1010, 1031, 1070, 1077, 1084, 1106, 1110, 1115, 1123, 1138, 1143, 1151, 1154, 1168, 1174, 1187, 1210, 1220, 1232, 1249, 1267, 1269, 1275, 1278, 1291, 1294, 1310, 1321, 1323, 1348, 1354, 1362, 1370, 1374, 1380, 1381, 1387, 1393, 1394, 1397, 1402, 1415, 1422, 1424, 1447, 1483, 1487, 1490, 1492, 1493, 1498, 1500, 1513, 1522, 1662, 1702, 2989, 3004, 3013, 3015, 3017, 3018, 3021, 3027, 3032, 3042, 3049, 3051, 3056, 3061, 3064, 3067, 3071, 3073, 3084, 3087, 3088, 3094, 3098, 3100, 3489, 3578, 3841
Zero-point energy: 1096 kJ/mol
Entropy at 298.15 K (vibrations below 60 cm^-1 counted as 60): 615.1 J/(mol K)
Rotational constants (GHz): 0.400, 0.215, 0.146

## N[C@H]1CC[C@H](/C=N/O)SC1, C6H12N2OS

Harmonic vibrations (cm^-1): 62, 98, 153, 176, 209, 251, 258, 322, 352, 396, 402, 414, 456, 488, 620, 690, 717, 744, 804, 833, 881, 903, 946, 970, 980, 999, 1023, 1073, 1100, 1135, 1158, 1176, 1228, 1267, 1283, 1292, 1302, 1338, 1359, 1382, 1402, 1426, 1437, 1461, 1484, 1494, 1666, 1695, 3035, 3041, 3044, 3051, 3062, 3090, 3101, 3111, 3123, 3483, 3568, 3844
Zero-point energy: 490 kJ/mol
Entropy at 298.15 K (vibrations below 60 cm^-1 counted as 60): 416.1 J/(mol K)
Rotational constants (GHz): 1.913, 0.780, 0.692

## N[C@H]1CC[C@H](/C=N\O)SC1, C6H12N2OS

Harmonic vibrations (cm^-1): 43, 69, 160, 184, 212, 252, 259, 326, 347, 371, 389, 427, 437, 537, 583, 636, 764, 784, 842, 847, 859, 885, 917, 943, 982, 1023, 1072, 1088, 1131, 1136, 1143, 1165, 1229, 1258, 1283, 1288, 1326, 1335, 1365, 1375, 1384, 1393, 1423, 1463, 1484, 1496, 1657, 1704, 3004, 3024, 3036, 3047, 3067, 3088, 3092, 3097, 3173, 3487, 3576, 3844
Zero-point energy: 489 kJ/mol
Entropy at 298.15 K (vibrations below 60 cm^-1 counted as 60): 419.5 J/(mol K)
Rotational constants (GHz): 2.251, 0.665, 0.559